## Conformers (calculated, isolated molecules, atoms numbered as in the SMILES, hydrogens last, machine-learned potential, ±0.1 kcal/mol)

### CN(C)C(=O)/C=C/[C@@H](O)CN

conformer,shape,relative energy (kcal/mol)
1,C1-N2-C4-O5 6°; N2-C4-C6-C7 -175°; C6-C7-C8-O9 -4°; C7-C8-O9-H21 160°; C7-C8-C10-N11 -176°; hydrogen bond O9-H···N11 2.16 Å,0.00
2,C1-N2-C4-O5 -159°; N2-C4-C6-C7 -163°; C6-C7-C8-O9 -3°; C7-C8-O9-H21 160°; C7-C8-C10-N11 -177°; hydrogen bond O9-H···N11 2.16 Å,0.04
3,C1-N2-C4-O5 -1°; N2-C4-C6-C7 161°; C6-C7-C8-O9 126°; C7-C8-O9-H21 156°; C7-C8-C10-N11 -171°; hydrogen bond O9-H···N11 2.13 Å,1.61
4,C1-N2-C4-O5 -6°; N2-C4-C6-C7 168°; C6-C7-C8-O9 127°; C7-C8-O9-H21 84°; C7-C8-C10-N11 -68°; hydrogen bond O9-H···N11 2.18 Å,2.00
5,C1-N2-C4-O5 6°; N2-C4-C6-C7 -173°; C6-C7-C8-O9 -12°; C7-C8-O9-H21 -60°; C7-C8-C10-N11 -64°,2.34

### CN(C)C(=O)/C=C\[C@@H](O)CN

conformer,shape,relative energy (kcal/mol)
1,C1-N2-C4-O5 -2°; N2-C4-C6-C7 149°; C6-C7-C8-O9 77°; C7-C8-O9-H21 -66°; C7-C8-C10-N11 180°; hydrogen bond O9-H···O5 1.92 Å,0.00
2,C1-N2-C4-O5 -4°; N2-C4-C6-C7 148°; C6-C7-C8-O9 77°; C7-C8-O9-H21 -67°; C7-C8-C10-N11 176°; hydrogen bond O9-H···O5 1.91 Å,0.07
3,C1-N2-C4-O5 173°; N2-C4-C6-C7 150°; C6-C7-C8-O9 76°; C7-C8-O9-H21 -65°; C7-C8-C10-N11 -67°; hydrogen bond O9-H···O5 1.90 Å,0.72
4,C1-N2-C4-O5 -4°; N2-C4-C6-C7 149°; C6-C7-C8-O9 75°; C7-C8-O9-H21 -66°; C7-C8-C10-N11 60°; hydrogen bond O9-H···O5 1.90 Å,0.72
5,C1-N2-C4-O5 174°; N2-C4-C6-C7 156°; C6-C7-C8-O9 -28°; C7-C8-O9-H21 56°; C7-C8-C10-N11 174°; hydrogen bond O9-H···O5 1.77 Å,0.89

### C=Cc1ncc(C(=O)O)cc1/N=C/c1ccccc1CCO

conformer,shape,relative energy (kcal/mol)
1,C1-C2-C3-N4 -4°; C5-C6-C7-O8 0°; C6-C7-O9-H27 180°; C10-C11-N12-C13 46°; N12-C13-C14-C15 9°,0.00
2,C1-C2-C3-N4 10°; C5-C6-C7-O8 -178°; C6-C7-O9-H27 -180°; C10-C11-N12-C13 -120°; N12-C13-C14-C15 -155°; hydrogen bond O22-H···N12 1.95 Å,0.14
3,C1-C2-C3-N4 -2°; C5-C6-C7-O8 -179°; C6-C7-O9-H27 180°; C10-C11-N12-C13 46°; N12-C13-C14-C15 4°,0.80
4,C1-C2-C3-N4 -2°; C5-C6-C7-O8 1°; C6-C7-O9-H27 -179°; C10-C11-N12-C13 45°; N12-C13-C14-C15 -1°,0.87
5,C1-C2-C3-N4 159°; C5-C6-C7-O8 179°; C6-C7-O9-H27 180°; C10-C11-N12-C13 105°; N12-C13-C14-C15 -155°; hydrogen bond O22-H···N12 1.94 Å,1.17